Reaction enthalpies from bond strengths (computed, isolated molecules, 298.15 K, bond dissociation enthalpies in kJ/mol, ±3 kJ/mol)

C=COC(C=Cc1ccc(OC)cc1)[N+](=O)[O-] + chlorine (ClCl) → C=COC(Cl)(C=Cc1ccc(OC)cc1)[N+](=O)[O-] + hydrogen chloride (Cl); broken C-H in C=COC(C=Cc1ccc(OC)cc1)[N+](=O)[O-] 346.9, Cl-Cl in chlorine (ClCl) 242.0; formed C-Cl in C=COC(Cl)(C=Cc1ccc(OC)cc1)[N+](=O)[O-] 261.7, H-Cl in hydrogen chloride (Cl) 431.1; ΔH 588.9 - 692.8 = -103.9 kJ/mol

Cc1ccc2ccc(S)cc2n1 + ammonia (N) → Nc1ccc2ccc(S)cc2n1 + methane (C); broken C-C in Cc1ccc2ccc(S)cc2n1 415.1, N-H in ammonia (N) 448.6; formed C-N in Nc1ccc2ccc(S)cc2n1 440.4, C-H in methane (C) 438.0; ΔH 863.7 - 878.4 = -14.7 kJ/mol